Conformers (computed, gas phase, atoms numbered as in the SMILES, hydrogens last, from a machine-learned potential, ±0.1 kcal/mol):

COC(=O)c1onc2c1[C@]1(C)O[C@@H](NN)C[C@@H]1C2:

conformer	shape	relative energy (kcal/mol)
1	C1-O2-C3-O4 0°; O2-C3-C5-O6 -4°; O12-C13-N14-N15 -59°; C13-N14-N15-H27 -86°	0.00
2	C1-O2-C3-O4 1°; O2-C3-C5-O6 -3°; O12-C13-N14-N15 -67°; C13-N14-N15-H27 -162°	0.56
3	C1-O2-C3-O4 0°; O2-C3-C5-O6 -9°; O12-C13-N14-N15 53°; C13-N14-N15-H27 -33°	0.98
4	C1-O2-C3-O4 -2°; O2-C3-C5-O6 176°; O12-C13-N14-N15 -67°; C13-N14-N15-H27 -35°	1.25
5	C1-O2-C3-O4 0°; O2-C3-C5-O6 -8°; O12-C13-N14-N15 -167°; C13-N14-N15-H27 87°	1.79

COC(=O)c1onc2c1CC[C@H](C(C)C)C2:

conformer	shape	relative energy (kcal/mol)
1	C1-O2-C3-O4 0°; O2-C3-C5-O6 -2°; C11-C12-C13-C14 174°	0.00
2	C1-O2-C3-O4 0°; O2-C3-C5-O6 -1°; C11-C12-C13-C14 -50°	0.02
3	C1-O2-C3-O4 0°; O2-C3-C5-O6 -3°; C11-C12-C13-C14 -174°	0.04
4	C1-O2-C3-O4 0°; O2-C3-C5-O6 178°; C11-C12-C13-C14 174°	0.85
5	C1-O2-C3-O4 0°; O2-C3-C5-O6 178°; C11-C12-C13-C14 -53°	0.88

COC(=O)c1sc(Cl)c(C(N)=O)c1S(=O)(=O)NCN:

conformer	shape	relative energy (kcal/mol)
1	C1-O2-C3-O4 1°; O2-C3-C5-S6 25°; C7-C9-C10-N11 -84°; C9-C10-N11-H23 -171°; C9-C13-S14-O15 -4°; hydrogen bond N17-H···O4 2.14 Å; hydrogen bond N19-H···O12 2.14 Å	0.00
2	C1-O2-C3-O4 9°; O2-C3-C5-S6 -147°; C7-C9-C10-N11 -81°; C9-C10-N11-H23 -20°; C9-C13-S14-O15 -139°; hydrogen bond N19-H···O12 2.11 Å	1.37
3	C1-O2-C3-O4 7°; O2-C3-C5-S6 -85°; C7-C9-C10-N11 55°; C9-C10-N11-H23 9°; C9-C13-S14-O15 40°; hydrogen bond N17-H···O12 2.05 Å	2.82
4	C1-O2-C3-O4 -7°; O2-C3-C5-S6 83°; C7-C9-C10-N11 -54°; C9-C10-N11-H23 -177°; C9-C13-S14-O15 -38°; hydrogen bond N17-H···O12 2.11 Å	4.04

COC(=O)c1sc(Cl)cc1NC(C)=O:

conformer	shape	relative energy (kcal/mol)
1	C1-O2-C3-O4 0°; O2-C3-C5-S6 0°; C9-C10-N11-C12 1°; C10-N11-C12-C13 178°; hydrogen bond N11-H···O4 1.96 Å	0.00
2	C1-O2-C3-O4 0°; O2-C3-C5-S6 0°; C9-C10-N11-C12 -1°; C10-N11-C12-C13 -180°; hydrogen bond N11-H···O4 1.96 Å	0.01
3	C1-O2-C3-O4 0°; O2-C3-C5-S6 -180°; C9-C10-N11-C12 1°; C10-N11-C12-C13 177°	3.32
4	C1-O2-C3-O4 0°; O2-C3-C5-S6 -2°; C9-C10-N11-C12 11°; C10-N11-C12-C13 0°; hydrogen bond N11-H···O4 1.97 Å	5.89
5	C1-O2-C3-O4 0°; O2-C3-C5-S6 180°; C9-C10-N11-C12 -1°; C10-N11-C12-C13 1°	7.96

COC(=O)c1sc(S(N)(=O)=O)c2c(C(F)(F)F)ccc(CN)c12:

conformer	shape	relative energy (kcal/mol)
1	C1-O2-C3-O4 -1°; O2-C3-C5-S6 43°; S6-C7-S8-N9 -104°; C7-S8-N9-H27 125°; C12-C13-C14-F15 -47°	0.00
2	C1-O2-C3-O4 -2°; O2-C3-C5-S6 -32°; S6-C7-S8-N9 -103°; C7-S8-N9-H27 123°; C12-C13-C14-F15 -42°; hydrogen bond N22-H···O4 2.12 Å	1.11
3	C1-O2-C3-O4 -3°; O2-C3-C5-S6 -31°; S6-C7-S8-N9 -102°; C7-S8-N9-H27 124°; C12-C13-C14-F15 -45°; hydrogen bond N22-H···O4 2.22 Å	1.65
4	C1-O2-C3-O4 -1°; O2-C3-C5-S6 41°; S6-C7-S8-N9 -14°; C7-S8-N9-H27 -109°; C12-C13-C14-F15 165°	1.87
5	C1-O2-C3-O4 6°; O2-C3-C5-S6 -129°; S6-C7-S8-N9 -104°; C7-S8-N9-H27 125°; C12-C13-C14-F15 -163°	1.92

COC(=O)c1scc(/N=N\c2cc(N)c(CO)cn2)c1C(=O)OC:

conformer	shape	relative energy (kcal/mol)
1	C1-O2-C3-O4 2°; O2-C3-C5-S6 -169°; C7-C8-N9-N10 65°; N9-N10-C11-C12 73°; C12-C13-N14-H30 -151°; hydrogen bond N14-H···O17 2.14 Å	0.00
2	C1-O2-C3-O4 -7°; O2-C3-C5-S6 143°; C7-C8-N9-N10 94°; N9-N10-C11-C12 -126°; C12-C13-N14-H30 -15°; hydrogen bond N14-H···O17 2.11 Å	1.55
3	C1-O2-C3-O4 7°; O2-C3-C5-S6 -145°; C7-C8-N9-N10 -94°; N9-N10-C11-C12 125°; C12-C13-N14-H30 -152°; hydrogen bond N14-H···O17 2.11 Å	1.72
4	C1-O2-C3-O4 3°; O2-C3-C5-S6 -169°; C7-C8-N9-N10 44°; N9-N10-C11-C12 -127°; C12-C13-N14-H30 -15°; hydrogen bond N14-H···O17 2.12 Å	2.18
5	C1-O2-C3-O4 5°; O2-C3-C5-S6 -155°; C7-C8-N9-N10 -96°; N9-N10-C11-C12 -94°; C12-C13-N14-H30 21°; hydrogen bond N14-H···O17 2.13 Å	2.53